# Vibrations, calculated (gas phase, harmonic)

## CO[C@H]1CC[C@H](C(C)=O)CC1, C9H16O2

Frequencies (harmonic, cm-1): 46, 59, 85, 120, 154, 177, 217, 224, 257, 298, 328, 409, 440, 468, 493, 538, 591, 617, 794, 804, 870, 909, 914, 960, 968, 987, 1036, 1050, 1056, 1073, 1123, 1146, 1155, 1175, 1184, 1200, 1235, 1243, 1276, 1289, 1319, 1338, 1344, 1354, 1373, 1390, 1398, 1412, 1418, 1473, 1480, 1485, 1489, 1494, 1501, 1502, 1510, 1520, 1770, 2954, 2999, 3012, 3028, 3029, 3037, 3042, 3047, 3060, 3079, 3086, 3094, 3096, 3112, 3137, 3163
Zero-point energy: 6.541 eV
Entropy at 298.15 K (vibrations below 60 cm^-1 counted as 60): 449.3 J/(mol K)
Rotational constants (GHz): 2.904, 0.528, 0.485

## CO[C@H]1CC[C@@H](CF)CC1, C8H15FO

Frequencies (harmonic, cm-1): 54, 79, 104, 176, 211, 217, 276, 287, 347, 390, 437, 470, 488, 511, 634, 797, 809, 841, 917, 951, 961, 988, 995, 1050, 1060, 1075, 1106, 1120, 1154, 1174, 1179, 1187, 1215, 1235, 1262, 1290, 1297, 1325, 1341, 1353, 1375, 1391, 1392, 1398, 1418, 1441, 1480, 1489, 1496, 1500, 1503, 1511, 1519, 1528, 2947, 2998, 3026, 3028, 3040, 3043, 3046, 3056, 3060, 3073, 3090, 3095, 3096, 3113, 3137
Zero-point energy: 6.116 eV
Entropy at 298.15 K (vibrations below 60 cm^-1 counted as 60): 416.6 J/(mol K)
Rotational constants (GHz): 2.575, 0.725, 0.657

## CO[C@H]1CC[C@H](NC(C)=O)CC1, C9H17NO2

Frequencies (harmonic, cm-1): 48, 50, 59, 74, 90, 142, 205, 224, 240, 266, 296, 353, 379, 402, 435, 474, 482, 501, 576, 626, 673, 802, 813, 897, 917, 950, 959, 1001, 1007, 1037, 1050, 1059, 1073, 1126, 1142, 1152, 1176, 1185, 1189, 1231, 1245, 1260, 1286, 1290, 1334, 1340, 1350, 1355, 1390, 1396, 1404, 1412, 1421, 1480, 1480, 1488, 1494, 1495, 1501, 1503, 1511, 1520, 1547, 1742, 2946, 2997, 3005, 3017, 3036, 3043, 3054, 3056, 3060, 3079, 3092, 3100, 3103, 3136, 3137, 3151, 3650
Zero-point energy: 7.021 eV
Entropy at 298.15 K (vibrations below 60 cm^-1 counted as 60): 479.7 J/(mol K)
Rotational constants (GHz): 2.689, 0.390, 0.363

## CO[C@H]1CC[C@H](O)CC1, C7H14O2

Frequencies (harmonic, cm-1): 63, 114, 163, 188, 242, 273, 316, 372, 394, 398, 451, 541, 623, 706, 775, 808, 864, 888, 912, 975, 1006, 1035, 1048, 1056, 1124, 1135, 1145, 1153, 1185, 1191, 1221, 1251, 1266, 1309, 1358, 1367, 1373, 1379, 1397, 1409, 1412, 1439, 1473, 1478, 1482, 1490, 1496, 1508, 1521, 2984, 2998, 3008, 3031, 3050, 3052, 3055, 3060, 3084, 3094, 3101, 3104, 3131, 3840
Zero-point energy: 5.664 eV
Entropy at 298.15 K (vibrations below 60 cm^-1 counted as 60): 390.9 J/(mol K)
Rotational constants (GHz): 3.079, 1.168, 1.039

## CO[C@H]1CC[C@@H]([SiH3])CC1, C7H16OSi

Frequencies (harmonic, cm-1): 47, 80, 131, 170, 178, 193, 244, 294, 324, 386, 414, 423, 518, 600, 639, 662, 782, 786, 840, 874, 919, 939, 941, 950, 964, 965, 1024, 1050, 1083, 1090, 1112, 1144, 1181, 1186, 1192, 1210, 1237, 1283, 1314, 1316, 1366, 1372, 1378, 1389, 1396, 1408, 1474, 1480, 1486, 1490, 1499, 1508, 1519, 2236, 2238, 2239, 2977, 2988, 2997, 3024, 3028, 3031, 3036, 3056, 3070, 3075, 3081, 3091, 3137
Zero-point energy: 5.936 eV
Entropy at 298.15 K (vibrations below 60 cm^-1 counted as 60): 419.9 J/(mol K)
Rotational constants (GHz): 2.551, 0.774, 0.731

## CO[C@H]1CC[C@H]([SiH3])CC1, C7H16OSi

Frequencies (harmonic, cm-1): 58, 80, 132, 150, 181, 218, 227, 261, 308, 367, 414, 464, 489, 536, 601, 642, 774, 797, 839, 907, 914, 940, 962, 964, 965, 982, 1039, 1048, 1070, 1114, 1120, 1149, 1169, 1183, 1215, 1233, 1245, 1288, 1297, 1310, 1342, 1353, 1374, 1385, 1398, 1414, 1480, 1486, 1491, 1496, 1502, 1507, 1519, 2235, 2241, 2243, 2950, 2994, 2999, 3007, 3013, 3030, 3037, 3059, 3067, 3070, 3086, 3093, 3136
Zero-point energy: 5.930 eV
Entropy at 298.15 K (vibrations below 60 cm^-1 counted as 60): 422.6 J/(mol K)
Rotational constants (GHz): 3.702, 0.642, 0.577